# Computed conformers (gas phase, atoms numbered as in the SMILES, hydrogens last, from a machine-learned potential, ±0.4 kJ/mol)

## CNc1cccs1

| conformer | shape | energy above the lowest (kJ/mol) |
| --- | --- | --- |
| 1 | C1-N2-C3-C4 12° | 0.0 |
| 2 | C1-N2-C3-C4 -161° | 2.8 |

## CNc1ccnc(C(=O)c2nc([Si](C)(C)[C@@H](C)NO)co2)n1

| conformer | shape | energy above the lowest (kJ/mol) |
| --- | --- | --- |
| 1 | C1-N2-C3-C4 8°; N6-C7-C8-O9 30°; C7-C8-C10-N11 17°; N11-C12-Si13-C14 -176°; C12-Si13-C16-C17 -72°; hydrogen bond N2-H···O19 2.05 Å; hydrogen bond O19-H···N11 1.96 Å | 0.0 |
| 2 | C1-N2-C3-C4 173°; N6-C7-C8-O9 51°; C7-C8-C10-N11 17°; N11-C12-Si13-C14 61°; C12-Si13-C16-C17 -163° | 23.1 |
| 3 | C1-N2-C3-C4 -172°; N6-C7-C8-O9 -52°; C7-C8-C10-N11 -13°; N11-C12-Si13-C14 22°; C12-Si13-C16-C17 -165° | 24.2 |
| 4 | C1-N2-C3-C4 179°; N6-C7-C8-O9 53°; C7-C8-C10-N11 20°; N11-C12-Si13-C14 172°; C12-Si13-C16-C17 -164° | 25.8 |
| 5 | C1-N2-C3-C4 175°; N6-C7-C8-O9 -137°; C7-C8-C10-N11 -157°; N11-C12-Si13-C14 50°; C12-Si13-C16-C17 163° | 30.3 |